Relaxed molecules: calculated positions (Å); atoms in the order of the SMILES, hydrogens last

# C=CC/C=C\C(=C)[S@@](C)=O

Double bonds: C1=C2, C4=C5, C6=C7, S8=O10

22
C=CC/C=C\C(=C)[S@@](C)=O
C -0.631 3.178 0.043
C 0.403 2.666 -0.623
C 0.477 1.270 -1.179
C -0.815 0.518 -1.135
C -1.157 -0.424 -0.245
C -0.335 -0.890 0.875
C 0.370 -0.160 1.741
S -0.396 -2.662 1.174
C 0.554 -3.122 -0.285
O 0.466 -2.953 2.341
H -0.602 4.190 0.419
H -1.525 2.599 0.232
H 1.282 3.279 -0.785
H 0.809 1.336 -2.219
H 1.252 0.718 -0.641
H -1.540 0.766 -1.901
H -2.115 -0.919 -0.365
H 0.907 -0.659 2.536
H 0.388 0.919 1.675
H 0.611 -4.207 -0.297
H 0.052 -2.755 -1.178
H 1.545 -2.686 -0.184

# CC(=O)C[C@@H]1CCC=C[C@H]1c1ccc(F)cc1

Double bonds: C2=O3, C8=C9
Aromatic bonds: C11:C12, C11:C17, C12:C13, C13:C14, C14:C16, C16:C17

34
CC(=O)C[C@@H]1CCC=C[C@H]1c1ccc(F)cc1
C 0.388 -2.340 -3.358
C -0.207 -2.015 -2.011
O -0.786 -2.852 -1.353
C -0.029 -0.591 -1.531
C -0.879 -0.233 -0.324
C -2.357 -0.134 -0.690
C -3.216 0.043 0.554
C -2.643 1.083 1.471
C -1.402 1.558 1.353
C -0.409 1.082 0.321
C 0.970 0.941 0.923
C 1.165 0.165 2.068
C 2.429 -0.001 2.618
C 3.502 0.625 2.008
F 4.729 0.471 2.536
C 3.354 1.404 0.877
C 2.078 1.555 0.342
H 0.425 -3.415 -3.499
H -0.236 -1.896 -4.135
H 1.384 -1.908 -3.457
H 1.037 -0.476 -1.303
H -0.229 0.090 -2.364
H -0.767 -1.032 0.416
H -2.496 0.725 -1.355
H -2.665 -1.026 -1.233
H -3.296 -0.908 1.088
H -4.234 0.321 0.277
H -3.278 1.464 2.261
H -1.055 2.324 2.038
H -0.343 1.842 -0.468
H 0.314 -0.311 2.538
H 2.589 -0.598 3.502
H 4.217 1.878 0.435
H 1.945 2.166 -0.542

# CN(C)C(=O)Cc1cccs1

Double bond: C4=O5
Aromatic bonds: C7:C8, C7:S11, C8:C9, C9:C10, C10:S11

22
CN(C)C(=O)Cc1cccs1
C 0.752 -0.298 2.822
N 0.844 0.263 1.489
C 1.751 -0.420 0.594
C -0.104 1.156 1.095
O -0.969 1.575 1.851
C -0.068 1.631 -0.351
C -0.587 0.570 -1.281
C -1.583 -0.337 -1.049
C -1.826 -1.187 -2.162
C -1.008 -0.914 -3.220
S 0.058 0.379 -2.862
H 0.090 0.320 3.417
H 0.359 -1.317 2.786
H 1.744 -0.325 3.274
H 1.900 0.138 -0.323
H 2.717 -0.533 1.086
H 1.376 -1.413 0.333
H -0.707 2.511 -0.385
H 0.936 1.936 -0.644
H -2.122 -0.383 -0.114
H -2.576 -1.964 -2.178
H -0.976 -1.394 -4.182

# C[C@@H](CCCN)ON=O

Double bond: N8=O9

21
C[C@@H](CCCN)ON=O
C 1.967 -1.595 -0.352
C 0.938 -0.486 -0.374
C 0.441 -0.113 1.008
C -0.560 1.038 1.017
C -1.763 0.826 0.109
N -2.414 -0.452 0.400
O 1.542 0.696 -0.955
N 1.071 0.889 -2.262
O 1.565 1.835 -2.757
H 2.834 -1.296 0.236
H 2.297 -1.832 -1.361
H 1.537 -2.491 0.093
H 0.099 -0.765 -1.011
H 1.299 0.146 1.632
H -0.016 -1.006 1.435
H -0.909 1.190 2.041
H -0.060 1.960 0.717
H -2.432 1.688 0.211
H -1.442 0.803 -0.934
H -2.802 -0.436 1.335
H -3.192 -0.600 -0.228

# NC(=O)/C=C\Cc1ccccc1

Double bonds: C2=O3, C4=C5
Aromatic bonds: C7:C8, C7:C12, C8:C9, C9:C10, C10:C11, C11:C12

23
NC(=O)/C=C\Cc1ccccc1
N 3.818 -1.218 -1.340
C 2.715 -0.643 -0.780
O 2.512 0.557 -0.861
C 1.802 -1.612 -0.122
C 0.841 -1.297 0.755
C 0.476 0.065 1.269
C -0.830 0.523 0.661
C -2.028 0.414 1.363
C -3.230 0.815 0.784
C -3.242 1.327 -0.506
C -2.048 1.437 -1.215
C -0.851 1.036 -0.638
H 4.064 -2.168 -1.145
H 4.513 -0.605 -1.723
H 1.939 -2.654 -0.383
H 0.237 -2.113 1.136
H 0.361 0.004 2.352
H 1.262 0.777 1.035
H -2.021 0.024 2.373
H -4.151 0.730 1.343
H -4.173 1.642 -0.957
H -2.052 1.840 -2.218
H 0.082 1.121 -1.181

# NCc1ncccc1-c1cccs1

Aromatic bonds: C3:N4, C3:C8, N4:C5, C5:C6, C6:C7, C7:C8, C9:C10, C9:S13, C10:C11, C11:C12, C12:S13

23
NCc1ncccc1-c1cccs1
N -0.083 -0.497 2.617
C 0.834 0.295 1.787
C 1.108 -0.443 0.505
N 2.117 -1.318 0.584
C 2.453 -2.010 -0.505
C 1.814 -1.858 -1.727
C 0.757 -0.968 -1.806
C 0.367 -0.246 -0.675
C -0.779 0.668 -0.748
C -1.792 0.856 0.157
C -2.756 1.800 -0.283
C -2.464 2.317 -1.513
S -1.015 1.660 -2.142
H 0.345 -1.396 2.803
H -0.203 -0.046 3.515
H 0.364 1.254 1.579
H 1.801 0.472 2.263
H 3.271 -2.708 -0.391
H 2.129 -2.431 -2.586
H 0.214 -0.839 -2.733
H -1.835 0.311 1.089
H -3.631 2.079 0.285
H -3.016 3.048 -2.078